**Computed bond strengths (gas phase, 298.15 K, some bonds left out, ±0.5 kcal/mol)**

**COC(C)(O)S(C)(=O)=O**

| bond | radicals formed | bond dissociation enthalpy (kcal/mol) |
| --- | --- | --- |
| C-O | C[O] + C[C](O)S(C)(=O)=O | 84.3 |
| C-C | CO[C](O)S(C)(=O)=O + [CH3] | 87.9 |
| C-O | CO[C](C)S(C)(=O)=O + [OH] | 98.5 |
| C-S | CO[C](C)O + C[S](=O)=O | 67.1 |
| C-S | COC(C)(O)[S](=O)=O + [CH3] | 67.2 |
| C-H | [CH2]OC(C)(O)S(C)(=O)=O + [H] | 97.7 |
| C-H | [CH2]C(O)(OC)S(C)(=O)=O + [H] | 102.6 |
| C-H | [CH2]S(=O)(=O)C(C)(O)OC + [H] | 104.6 |

**COC(C)(O)S(C)=O**

| bond | radicals formed | bond dissociation enthalpy (kcal/mol) |
| --- | --- | --- |
| C-O | C[O] + C[C](O)S(C)=O | 85.6 |
| C-C | CO[C](O)S(C)=O + [CH3] | 87.7 |
| C-O | CO[C](C)S(C)=O + [OH] | 101.5 |
| C-S | CO[C](C)O + C[S]=O | 52.8 |
| C-S | COC(C)(O)[S]=O + [CH3] | 55.5 |
| C-H | [CH2]OC(C)(O)S(C)=O + [H] | 97.8 |
| C-H | [CH2]C(O)(OC)S(C)=O + [H] | 101.1 |
| C-H | [CH2]S(=O)C(C)(O)OC + [H] | 102.4 |

**COC(C)(O)[N+](=O)[O-]**

| bond | radicals formed | bond dissociation enthalpy (kcal/mol) |
| --- | --- | --- |
| C-O | [CH3] + CC([O])(O)[N+](=O)[O-] | 89.1 |
| C-O | C[O] + C[C](O)[N+](=O)[O-] | 79.5 |
| C-C | CO[C](O)[N+](=O)[O-] + [CH3] | 83.6 |
| C-O | CO[C](C)[N+](=O)[O-] + [OH] | 97.8 |
| C-H | [CH2]OC(C)(O)[N+](=O)[O-] + [H] | 99.6 |
| C-H | [CH2]C(O)(OC)[N+](=O)[O-] + [H] | 104.2 |
| C-N | CO[C](C)O + O=[N+][O-] | 62.2 |

**COC(C)(O)[Si](C)(C)C**

| bond | radicals formed | bond dissociation enthalpy (kcal/mol) |
| --- | --- | --- |
| C-O | [CH3] + CC([O])(O)[Si](C)(C)C | 67.2 |
| C-O | C[O] + C[C](O)[Si](C)(C)C | 81.8 |
| C-C | CO[C](O)[Si](C)(C)C + [CH3] | 83.0 |
| C-O | CO[C](C)[Si](C)(C)C + [OH] | 92.4 |
| C-Si | CO[C](C)O + C[Si](C)C | 80.3 |
| C-Si | COC(C)(O)[Si](C)C + [CH3] | 92.5 |
| C-H | [CH2]OC(C)(O)[Si](C)(C)C + [H] | 95.7 |
| C-H | [CH2]C(O)(OC)[Si](C)(C)C + [H] | 100.4 |
| O-H | COC(C)([O])[Si](C)(C)C + [H] | 90.3 |
| C-H | [CH2][Si](C)(C)C(C)(O)OC + [H] | 100.8 |

**COC(C)(O)c1ccc(C#N)cc1**

| bond | radicals formed | bond dissociation enthalpy (kcal/mol) |
| --- | --- | --- |
| C-O | [CH3] + CC([O])(O)c1ccc(C#N)cc1 | 85.3 |
| C-O | C[O] + C[C](O)c1ccc(C#N)cc1 | 77.2 |
| C-C | CO[C](O)c1ccc(C#N)cc1 + [CH3] | 78.4 |
| C-O | CO[C](C)c1ccc(C#N)cc1 + [OH] | 88.3 |
| C-C | CO[C](C)O + N#Cc1cc[c]cc1 | 101.0 |
| C-C | COC(C)(O)c1cc[c]cc1 + [C]#N | 134.1 |
| C-H | [CH2]OC(C)(O)c1ccc(C#N)cc1 + [H] | 97.8 |
| C-H | [CH2]C(O)(OC)c1ccc(C#N)cc1 + [H] | 103.3 |
| O-H | COC(C)([O])c1ccc(C#N)cc1 + [H] | 107.6 |
| C-H | COC(C)(O)c1[c]cc(C#N)cc1 + [H] | 113.7 |
| C-H | COC(C)(O)c1c[c]c(C#N)cc1 + [H] | 114.5 |

**COC(C)(O)c1ccc(C(F)(F)F)cc1**

| bond | radicals formed | bond dissociation enthalpy (kcal/mol) |
| --- | --- | --- |
| C-O | [CH3] + CC([O])(O)c1ccc(C(F)(F)F)cc1 | 85.1 |
| C-O | C[O] + C[C](O)c1ccc(C(F)(F)F)cc1 | 78.3 |
| C-C | CO[C](O)c1ccc(C(F)(F)F)cc1 + [CH3] | 79.5 |
| C-O | CO[C](C)c1ccc(C(F)(F)F)cc1 + [OH] | 89.5 |
| C-C | CO[C](C)O + FC(F)(F)c1cc[c]cc1 | 100.9 |
| C-C | COC(C)(O)c1cc[c]cc1 + F[C](F)F | 110.9 |
| C-F | COC(C)(O)c1ccc([C](F)F)cc1 + [F] | 119.3 |
| C-H | [CH2]OC(C)(O)c1ccc(C(F)(F)F)cc1 + [H] | 97.6 |
| C-H | [CH2]C(O)(OC)c1ccc(C(F)(F)F)cc1 + [H] | 103.3 |
| O-H | COC(C)([O])c1ccc(C(F)(F)F)cc1 + [H] | 107.4 |
| C-H | COC(C)(O)c1[c]cc(C(F)(F)F)cc1 + [H] | 114.3 |
| C-H | COC(C)(O)c1c[c]c(C(F)(F)F)cc1 + [H] | 114.0 |

**COC(C)(O)c1ccc(C)cc1**

| bond | radicals formed | bond dissociation enthalpy (kcal/mol) |
| --- | --- | --- |
| C-O | [CH3] + Cc1ccc(C(C)([O])O)cc1 | 84.2 |
| C-O | C[O] + C[C](O)c1ccc(C)cc1 | 79.3 |
| C-C | CO[C](O)c1ccc(C)cc1 + [CH3] | 80.6 |
| C-O | CO[C](C)c1ccc(C)cc1 + [OH] | 90.8 |
| C-C | CO[C](C)O + Cc1cc[c]cc1 | 100.6 |
| C-C | COC(C)(O)c1cc[c]cc1 + [CH3] | 103.3 |
| C-H | [CH2]OC(C)(O)c1ccc(C)cc1 + [H] | 97.3 |
| C-H | [CH2]C(O)(OC)c1ccc(C)cc1 + [H] | 103.2 |
| O-H | COC(C)([O])c1ccc(C)cc1 + [H] | 106.9 |
| C-H | COC(C)(O)c1[c]cc(C)cc1 + [H] | 112.8 |
| C-H | COC(C)(O)c1c[c]c(C)cc1 + [H] | 112.5 |
| C-H | [CH2]c1ccc(C(C)(O)OC)cc1 + [H] | 89.4 |

**COC(C)(O)c1ccccc1**

| bond | radicals formed | bond dissociation enthalpy (kcal/mol) |
| --- | --- | --- |
| C-O | [CH3] + CC([O])(O)c1ccccc1 | 84.4 |
| C-O | C[O] + C[C](O)c1ccccc1 | 79.3 |
| C-C | CO[C](O)c1ccccc1 + [CH3] | 80.3 |
| C-O | CO[C](C)c1ccccc1 + [OH] | 90.6 |
| C-C | CO[C](C)O + [c]1ccccc1 | 100.2 |
| C-H | [CH2]OC(C)(O)c1ccccc1 + [H] | 97.4 |
| C-H | [CH2]C(O)(OC)c1ccccc1 + [H] | 103.2 |
| O-H | COC(C)([O])c1ccccc1 + [H] | 107.0 |
| C-H | COC(C)(O)c1[c]cccc1 + [H] | 112.9 |
| C-H | COC(C)(O)c1c[c]ccc1 + [H] | 112.6 |
| C-H | COC(C)(O)c1cc[c]cc1 + [H] | 112.8 |